# Conformers (calculated, gas phase, atoms numbered as in the SMILES, hydrogens last, from a machine-learned potential, ±0.1 kcal/mol)

## CO[C@@H]1CC[C@@H]1[C@H](S)COCc1cccc(C(F)(F)F)c1

| conformer | shape | energy above the lowest (kcal/mol) |
| --- | --- | --- |
| 1 | C1-O2-C3-C4 -82°; C5-C6-C7-S8 -174°; C6-C7-S8-H32 -74°; C6-C7-C9-O10 59°; C7-C9-O10-C11 179° | 0.00 |
| 2 | C1-O2-C3-C4 -74°; C5-C6-C7-S8 78°; C6-C7-S8-H32 -176°; C6-C7-C9-O10 -176°; C7-C9-O10-C11 178° | 0.41 |
| 3 | C1-O2-C3-C4 -81°; C5-C6-C7-S8 -171°; C6-C7-S8-H32 60°; C6-C7-C9-O10 -173°; C7-C9-O10-C11 180° | 0.96 |
| 4 | C1-O2-C3-C4 -80°; C5-C6-C7-S8 -167°; C6-C7-S8-H32 70°; C6-C7-C9-O10 -54°; C7-C9-O10-C11 -77° | 1.17 |
| 5 | C1-O2-C3-C4 -81°; C5-C6-C7-S8 -167°; C6-C7-S8-H32 69°; C6-C7-C9-O10 -56°; C7-C9-O10-C11 -76° | 1.24 |

## CO[C@@H]1CC[C@H]1[C@H](S)COCc1cccc(C(F)(F)F)c1

| conformer | shape | energy above the lowest (kcal/mol) |
| --- | --- | --- |
| 1 | C1-O2-C3-C4 -72°; C5-C6-C7-S8 -62°; C6-C7-S8-H32 -71°; C6-C7-C9-O10 62°; C7-C9-O10-C11 169° | 0.00 |
| 2 | C1-O2-C3-C4 -71°; C5-C6-C7-S8 -68°; C6-C7-S8-H32 -70°; C6-C7-C9-O10 58°; C7-C9-O10-C11 -167° | 0.49 |
| 3 | C1-O2-C3-C4 -75°; C5-C6-C7-S8 -67°; C6-C7-S8-H32 172°; C6-C7-C9-O10 -70°; C7-C9-O10-C11 -173° | 0.58 |
| 4 | C1-O2-C3-C4 -76°; C5-C6-C7-S8 58°; C6-C7-S8-H32 -170°; C6-C7-C9-O10 -175°; C7-C9-O10-C11 -176° | 2.43 |
| 5 | C1-O2-C3-C4 178°; C5-C6-C7-S8 56°; C6-C7-S8-H32 78°; C6-C7-C9-O10 -61°; C7-C9-O10-C11 176° | 3.09 |

## CO[C@@H]1CC[C@H]1COc1nccc2c3c(cnc12)CCCCCC3

| conformer | shape | energy above the lowest (kcal/mol) |
| --- | --- | --- |
| 1 | C1-O2-C3-C4 178°; C5-C6-C7-O8 -78°; C6-C7-O8-C9 93°; C7-O8-C9-N10 3° | 0.00 |
| 2 | C1-O2-C3-C4 177°; C5-C6-C7-O8 -68°; C6-C7-O8-C9 97°; C7-O8-C9-N10 6° | 0.01 |
| 3 | C1-O2-C3-C4 -177°; C5-C6-C7-O8 175°; C6-C7-O8-C9 -178°; C7-O8-C9-N10 -2° | 2.02 |
| 4 | C1-O2-C3-C4 -176°; C5-C6-C7-O8 173°; C6-C7-O8-C9 82°; C7-O8-C9-N10 4° | 2.27 |
| 5 | C1-O2-C3-C4 -179°; C5-C6-C7-O8 57°; C6-C7-O8-C9 -180°; C7-O8-C9-N10 1° | 2.32 |